# Calculated electron affinities of radicals (gas phase, 298.15 K, from a machine-learned potential, ±2 kJ/mol)

| radical | anion | electron affinity (kJ/mol) |
| --- | --- | --- |
| CC(C=[N+]=[N-])C[CH]S(C)(=O)=O | CC(C=[N+]=[N-])C[CH-]S(C)(=O)=O | 219.4 |
| [CH2]S(=O)(=O)CCC(C)C=[N+]=[N-] | [CH2-]S(=O)(=O)CCC(C)C=[N+]=[N-] | 232.0 |